**Conformers (calculated, gas phase, atoms numbered as in the SMILES, hydrogens last, machine-learned potential, ±0.004 eV)**

Cc1ccc([C@H](Cl)Br)nc1NNC(=O)OC/C=N/C1CCCCC1:

{"conformer": "1", "shape": "C4-C5-C6-Cl7 -123°; N9-C10-N11-N12 25°; C10-N11-N12-C13 62°; N11-N12-C13-O14 21°; N12-C13-O15-C16 -175°; N18 on C19 equatorial", "delta_e_ev": 0.000}
{"conformer": "2", "shape": "C4-C5-C6-Cl7 58°; N9-C10-N11-N12 133°; C10-N11-N12-C13 -46°; N11-N12-C13-O14 156°; N12-C13-O15-C16 167°; N18 on C19 equatorial", "delta_e_ev": 0.124}
{"conformer": "3", "shape": "C4-C5-C6-Cl7 41°; N9-C10-N11-N12 135°; C10-N11-N12-C13 -52°; N11-N12-C13-O14 -12°; N12-C13-O15-C16 177°; N18 on C19 equatorial", "delta_e_ev": 0.192}
{"conformer": "4", "shape": "C4-C5-C6-Cl7 -124°; N9-C10-N11-N12 19°; C10-N11-N12-C13 55°; N11-N12-C13-O14 24°; N12-C13-O15-C16 179°", "delta_e_ev": 0.345}

Cc1ccc([C@H](Cl)Br)nc1NNC(=O)OC/C=N\C1CCCCC1:

{"conformer": "1", "shape": "C4-C5-C6-Cl7 29°; N9-C10-N11-N12 -20°; C10-N11-N12-C13 -52°; N11-N12-C13-O14 -25°; N12-C13-O15-C16 -178°; N18 on C19 axial", "delta_e_ev": 0.000}
{"conformer": "2", "shape": "C4-C5-C6-Cl7 37°; N9-C10-N11-N12 21°; C10-N11-N12-C13 58°; N11-N12-C13-O14 23°; N12-C13-O15-C16 -174°; N18 on C19 axial", "delta_e_ev": 0.040}
{"conformer": "3", "shape": "C4-C5-C6-Cl7 -123°; N9-C10-N11-N12 -20°; C10-N11-N12-C13 -56°; N11-N12-C13-O14 -25°; N12-C13-O15-C16 176°; N18 on C19 axial", "delta_e_ev": 0.065}
{"conformer": "4", "shape": "C4-C5-C6-Cl7 43°; N9-C10-N11-N12 135°; C10-N11-N12-C13 -77°; N11-N12-C13-O14 9°; N12-C13-O15-C16 180°; N18 on C19 axial", "delta_e_ev": 0.176}
{"conformer": "5", "shape": "C4-C5-C6-Cl7 -121°; N9-C10-N11-N12 138°; C10-N11-N12-C13 -74°; N11-N12-C13-O14 10°; N12-C13-O15-C16 -179°; N18 on C19 axial", "delta_e_ev": 0.244}

Cc1ccc(C(N)=O)cc1C(=O)Nc1cccnc1CCO:

{"conformer": "1", "shape": "C4-C5-C6-N7 -27°; C5-C6-N7-H28 -17°; C9-C10-C11-O12 -139°; C10-C11-N13-C14 -165°; C11-N13-C14-C15 7°; hydrogen bond N13-H···O22 1.82 Å; hydrogen bond O22-H···O8 2.06 Å", "delta_e_ev": 0.000}
{"conformer": "2", "shape": "C4-C5-C6-N7 161°; C5-C6-N7-H28 -173°; C9-C10-C11-O12 -149°; C10-C11-N13-C14 -179°; C11-N13-C14-C15 -31°; hydrogen bond N13-H···O22 1.95 Å", "delta_e_ev": 0.102}
{"conformer": "3", "shape": "C4-C5-C6-N7 -163°; C5-C6-N7-H28 20°; C9-C10-C11-O12 -46°; C10-C11-N13-C14 179°; C11-N13-C14-C15 -38°; hydrogen bond N13-H···O22 2.02 Å", "delta_e_ev": 0.182}
{"conformer": "4", "shape": "C4-C5-C6-N7 -159°; C5-C6-N7-H28 24°; C9-C10-C11-O12 -135°; C10-C11-N13-C14 -178°; C11-N13-C14-C15 13°; hydrogen bond O22-H···N18 2.08 Å", "delta_e_ev": 0.189}
{"conformer": "5", "shape": "C4-C5-C6-N7 -162°; C5-C6-N7-H28 173°; C9-C10-C11-O12 -42°; C10-C11-N13-C14 179°; C11-N13-C14-C15 -9°; hydrogen bond O22-H···N18 2.08 Å", "delta_e_ev": 0.214}

Cc1ccc([C@H](N)OC(F)(F)F)c(Cc2cncnc2)c1:

{"conformer": "1", "shape": "C4-C5-C6-N7 105°; C5-C6-N7-H28 -178°; C5-C6-O8-C9 -142°; C6-O8-C9-F10 -56°; C5-C13-C14-C15 -70°", "delta_e_ev": 0.000}
{"conformer": "2", "shape": "C4-C5-C6-N7 98°; C5-C6-N7-H28 -176°; C5-C6-O8-C9 -98°; C6-O8-C9-F10 -64°; C5-C13-C14-C15 -71°", "delta_e_ev": 0.013}
{"conformer": "3", "shape": "C4-C5-C6-N7 74°; C5-C6-N7-H28 -51°; C5-C6-O8-C9 -97°; C6-O8-C9-F10 173°; C5-C13-C14-C15 67°", "delta_e_ev": 0.054}
{"conformer": "4", "shape": "C4-C5-C6-N7 -114°; C5-C6-N7-H28 -179°; C5-C6-O8-C9 -73°; C6-O8-C9-F10 -169°; C5-C13-C14-C15 139°", "delta_e_ev": 0.128}
{"conformer": "5", "shape": "C4-C5-C6-N7 -104°; C5-C6-N7-H28 -177°; C5-C6-O8-C9 -90°; C6-O8-C9-F10 178°; C5-C13-C14-C15 -140°", "delta_e_ev": 0.153}